# Electron affinities of radicals (computed, gas phase, 298.15 K, machine-learned potential, ±2 kJ/mol)

radical,anion,electron affinity (kJ/mol)
C#CC1[CH]C(=O)N(Br)C1,C#CC1[CH-]C(=O)N(Br)C1,220.3
[C]#CC1CC(=O)N(Br)C1,[C-]#CC1CC(=O)N(Br)C1,335.9